Effects of one substituent (computed, gas phase, 298.15 K, machine-learned potential, ±0.5 kcal/mol)

Bond dissociation enthalpy

{"substituent": "oxiranyl", "molecule": "O=CN(CCO)CC1CO1", "product": "[CH]=O + OCC[N]CC1CO1", "bond_dissociation_enthalpy_kcal_per_mol": 92.7}
{"substituent": "H", "molecule": "CN(C=O)CCO", "product": "C[N]CCO + [CH]=O", "bond_dissociation_enthalpy_kcal_per_mol": 93.1}
{"substituent": "2-oxopropyl", "molecule": "CC(=O)CCN(C=O)CCO", "product": "CC(=O)CC[N]CCO + [CH]=O", "bond_dissociation_enthalpy_kcal_per_mol": 94.1}
{"substituent": "2-thienyl", "molecule": "O=CN(CCO)Cc1cccs1", "product": "[CH]=O + OCC[N]Cc1cccs1", "bond_dissociation_enthalpy_kcal_per_mol": 94.3}
{"substituent": "acetoxy", "molecule": "CC(=O)OCN(C=O)CCO", "product": "CC(=O)OC[N]CCO + [CH]=O", "bond_dissociation_enthalpy_kcal_per_mol": 94.7}

Deprotonation enthalpy

{"substituent": "nitro", "molecule": "C=COC(C=C)[N+](=O)[O-]", "product": "C=CO[C-](C=C)[N+](=O)[O-]", "deprotonation_enthalpy_kcal_per_mol": 341.1}
{"substituent": "carboxy", "molecule": "C=COC(C=C)C(=O)O", "product": "C=CO[C-](C=C)C(=O)O", "deprotonation_enthalpy_kcal_per_mol": 348.2}
{"substituent": "acetyl", "molecule": "C=COC(C=C)C(C)=O", "product": "C=CO[C-](C=C)C(C)=O", "deprotonation_enthalpy_kcal_per_mol": 348.8}
{"substituent": "methoxycarbonyl", "molecule": "C=COC(C=C)C(=O)OC", "product": "C=CO[C-](C=C)C(=O)OC", "deprotonation_enthalpy_kcal_per_mol": 350.9}
{"substituent": "carbamoyl", "molecule": "C=COC(C=C)C(N)=O", "product": "C=CO[C-](C=C)C(N)=O", "deprotonation_enthalpy_kcal_per_mol": 354.1}

Oxime formation with NO

{"substituent": "4-pyridyl", "molecule": "Cc1ccc(C(=O)Cc2ccncc2)cc1", "product": "Cc1ccc(C(Cc2ccncc2)=NO)cc1 + O", "reaction_enthalpy_kcal_per_mol": -10.7}
{"substituent": "4-fluorophenyl", "molecule": "Cc1ccc(C(=O)Cc2ccc(F)cc2)cc1", "product": "Cc1ccc(C(Cc2ccc(F)cc2)=NO)cc1 + O", "reaction_enthalpy_kcal_per_mol": -10.4}
{"substituent": "methylsulfinyl", "molecule": "Cc1ccc(C(=O)CS(C)=O)cc1", "product": "Cc1ccc(C(CS(C)=O)=NO)cc1 + O", "reaction_enthalpy_kcal_per_mol": -10.3}
{"substituent": "H", "molecule": "CC(=O)c1ccc(C)cc1", "product": "CC(=NO)c1ccc(C)cc1 + O", "reaction_enthalpy_kcal_per_mol": -9.6}
{"substituent": "cyclobutyl", "molecule": "Cc1ccc(C(=O)CC2CCC2)cc1", "product": "Cc1ccc(C(CC2CCC2)=NO)cc1 + O", "reaction_enthalpy_kcal_per_mol": -8.8}